## Calculated vibrations of CSc1n[nH]c(C[C@]23CCC[C@H]2CC[C@@H](NO)S3)n1, C12H20N4OS2 (isolated molecules, harmonic)

Harmonic vibrations (cm^-1): 25, 41, 51, 72, 86, 101, 115, 123, 163, 166, 183, 201, 223, 227, 266, 271, 311, 316, 342, 344, 385, 400, 420, 440, 509, 559, 567, 594, 607, 636, 647, 714, 735, 744, 751, 768, 780, 830, 843, 872, 896, 918, 933, 958, 985, 989, 992, 1005, 1018, 1027, 1046, 1062, 1074, 1081, 1102, 1126, 1136, 1144, 1180, 1196, 1215, 1229, 1238, 1264, 1269, 1279, 1284, 1305, 1330, 1336, 1338, 1340, 1348, 1362, 1369, 1372, 1378, 1395, 1405, 1426, 1468, 1475, 1486, 1487, 1491, 1494, 1499, 1504, 1506, 1517, 1579, 2999, 3022, 3037, 3038, 3044, 3045, 3059, 3063, 3069, 3074, 3090, 3094, 3102, 3108, 3124, 3158, 3159, 3478, 3622, 3835
Zero-point energy: 858 kJ/mol
Entropy at 298.15 K (vibrations below 60 cm^-1 counted as 60): 590.7 J/(mol K)
Rotational constants (GHz): 0.624, 0.162, 0.145